## Conformers, computed (gas phase, atoms numbered as in the SMILES, hydrogens last, ±0.004 eV)

### O=C(CF)C(=O)Cc1cccs1

conformer: shape | energy above the lowest (eV)
1: O1-C2-C3-F4 -1°; O1-C2-C5-O6 -166°; C2-C5-C7-C8 77°; C5-C7-C8-C9 -94° | 0.000
2: O1-C2-C3-F4 2°; O1-C2-C5-O6 168°; C2-C5-C7-C8 -81°; C5-C7-C8-C9 -95° | 0.020
3: O1-C2-C3-F4 0°; O1-C2-C5-O6 177°; C2-C5-C7-C8 176°; C5-C7-C8-C9 95° | 0.047
4: O1-C2-C3-F4 -142°; O1-C2-C5-O6 -136°; C2-C5-C7-C8 64°; C5-C7-C8-C9 -97° | 0.062
5: O1-C2-C3-F4 -135°; O1-C2-C5-O6 -141°; C2-C5-C7-C8 -171°; C5-C7-C8-C9 -93° | 0.118

### CCO/C(=C/c1cccc(OCC)c1)O/N=C\[C@H]1NOC[C@@H]1N

1: C1-C2-O3-C4 -75°; C2-O3-C4-C5 -13°; C4-C5-C6-C7 -149°; C9-C10-O11-C12 -178°; C10-O11-C12-C13 179° | 0.000
2: C1-C2-O3-C4 -175°; C2-O3-C4-C5 -7°; C4-C5-C6-C7 -147°; C9-C10-O11-C12 -4°; C10-O11-C12-C13 -178° | 0.023
3: C1-C2-O3-C4 -172°; C2-O3-C4-C5 133°; C4-C5-C6-C7 -151°; C9-C10-O11-C12 -179°; C10-O11-C12-C13 179° | 0.035
4: C1-C2-O3-C4 -84°; C2-O3-C4-C5 7°; C4-C5-C6-C7 -38°; C9-C10-O11-C12 -179°; C10-O11-C12-C13 180° | 0.048

### CCO/C(=C\c1cccc(OCC)c1)O/N=C/[C@H]1NOC[C@H]1N

1: C1-C2-O3-C4 176°; C2-O3-C4-C5 -128°; C4-C5-C6-C7 -12°; C9-C10-O11-C12 177°; C10-O11-C12-C13 -78°; hydrogen bond N23-H···N16 2.28 Å | 0.000
2: C1-C2-O3-C4 62°; C2-O3-C4-C5 -136°; C4-C5-C6-C7 -10°; C9-C10-O11-C12 -179°; C10-O11-C12-C13 179° | 0.063
3: C1-C2-O3-C4 57°; C2-O3-C4-C5 -128°; C4-C5-C6-C7 165°; C9-C10-O11-C12 -178°; C10-O11-C12-C13 78° | 0.085
4: C1-C2-O3-C4 -109°; C2-O3-C4-C5 -129°; C4-C5-C6-C7 167°; C9-C10-O11-C12 179°; C10-O11-C12-C13 -180° | 0.103
5: C1-C2-O3-C4 -105°; C2-O3-C4-C5 -133°; C4-C5-C6-C7 175°; C9-C10-O11-C12 2°; C10-O11-C12-C13 179°; hydrogen bond N19-H···N16 2.19 Å | 0.104